Reaction thermochemistry, computed (gas phase, 298.15 K, ±0.8 kcal/mol):

reaction: type; heat of reaction (kcal/mol)
CC(C)C1CC(S(C)(=O)=O)CCC1[N+](=O)[O-] + 3 [H][H] (hydrogen) ⇌ CC(C)C1CC(S(C)(=O)=O)CCC1N + 2 O (water): reduction of the nitro group with hydrogen; -101.8
CC(C)C1CC(S(C)(=O)=O)CCC1[N+](=O)[O-] + ClCl (chlorine) ⇌ CC(C)C1CC(S(C)(=O)=O)CCC1(Cl)[N+](=O)[O-] + Cl (hydrogen chloride): chlorination of a saturated carbon; -24.1
CC(C)C1CC(S(C)(=O)=O)CCC1[N+](=O)[O-] + C (methane) ⇌ CC1CC(S(C)(=O)=O)CCC1[N+](=O)[O-] + CCC (propane): exchange of groups with methane; 3.0
CC(C)C1CC(S(C)(=O)=O)CCC1[N+](=O)[O-] + ClCl (chlorine) ⇌ CC(C)C1CC(S(=O)(=O)CCl)CCC1[N+](=O)[O-] + Cl (hydrogen chloride): chlorination of a saturated carbon; -20.2
CC(C)C1CCC(CN)C(Cl)C1 ⇌ CC(C)C1C=CC(CN)CC1 + Cl (hydrogen chloride): loss of hydrogen chloride; 16.8
CC(C)C1CCC(CN)C(Cl)C1 + ClCl (chlorine) ⇌ CC(C)C1(Cl)CCC(CN)C(Cl)C1 + Cl (hydrogen chloride): chlorination of a saturated carbon; -32.2
CC(C)C1CCC(CN)C(Cl)C1 + C (methane) ⇌ CC(C)C1CCC(C)C(Cl)C1 + CN (methylamine): exchange of groups with methane; 4.7
CC(C)C1CCC(CN)C(Cl)C1 + ClCl (chlorine) ⇌ CC(C)C1CC(Cl)C(CN)CC1Cl + Cl (hydrogen chloride): chlorination of a saturated carbon; -32.4
CC(C)C1CCC(F)C(C2CC2)C1 + [H][H] (hydrogen) ⇌ CCCC1CC(C(C)C)CCC1F: opening of the three-membered ring with hydrogen; -35.1
CC(C)C1CCC(F)C(C2CC2)C1 + ClCl (chlorine) ⇌ CC(C)C1CC(Cl)C(F)C(C2CC2)C1 + Cl (hydrogen chloride): chlorination of a saturated carbon; -30.8
CC(C)C1CCC(F)C(C2CC2)C1 + ClCl (chlorine) ⇌ CC(C)C1CCC(F)C(C2CC2)C1Cl + Cl (hydrogen chloride): chlorination of a saturated carbon; -31.0
CC(C)C1CCC(F)C(C2CC2)C1 + C (methane) ⇌ CC1CCC(F)C(C2CC2)C1 + CCC (propane): exchange of groups with methane; 2.5